Computed positions (Å), displacements from the relaxed shape (Å), forces (eV/Å, ±0.009) and work on the way back, half of force times distance (eV), a distorted molecule. Atoms in the order of the SMILES, hydrogens last

C/N=C(\CBr)S(C)(=O)=O

Positions:
C1 0.496 0.121 -2.334
N2 -0.095 -0.234 -1.051
C3 0.133 0.435 0.099
C4 1.278 1.358 0.456
Br5 2.961 0.686 0.327
S6 -0.650 -0.152 1.653
C7 -1.613 -1.566 0.926
O8 0.404 -0.629 2.363
O9 -1.553 0.847 1.979
H10 -0.266 0.236 -3.015
H11 1.113 1.023 -2.140
H12 1.176 -0.669 -2.618
H13 1.013 1.566 1.311
H14 1.122 2.286 -0.281
H15 -2.380 -1.295 0.123
H16 -2.194 -1.965 1.854
H17 -0.960 -2.431 0.583

Displacements:
C1 -0.064 -0.098 -0.072
N2 0.025 -0.036 -0.003
C3 -0.058 0.115 0.038
C4 0.083 -0.033 0.077
Br5 -0.041 -0.016 0.124
S6 0.042 0.097 0.141
C7 0.059 0.025 -0.010
O8 0.112 0.111 -0.068
O9 0.000 0.019 0.067
H10 -0.077 -0.112 0.024
H11 -0.036 -0.108 0.022
H12 -0.047 -0.081 -0.053
H13 -0.080 -0.167 -0.092
H14 0.012 0.056 0.023
H15 -0.026 -0.059 -0.047
H16 0.017 -0.037 0.036
H17 0.061 -0.061 0.029

Forces:
C1 2.660 0.844 3.332
N2 -0.879 1.587 3.808
C3 0.723 -3.330 -3.757
C4 -1.480 0.838 -10.341
Br5 1.928 -0.871 -0.135
S6 -3.228 -1.969 -8.861
C7 -1.088 -1.222 1.502
O8 4.076 -1.712 4.297
O9 -1.890 2.363 2.132
H10 -1.534 0.389 -1.583
H11 -0.317 -0.207 -0.994
H12 0.020 -0.282 -0.214
H13 -1.385 3.058 8.875
H14 0.686 -1.685 1.805
H15 1.425 0.036 1.257
H16 0.838 0.685 -1.492
H17 -0.553 1.479 0.372

Work:
C1 0.246
N2 0.045
C3 0.284
C4 0.473
Br5 0.041
S6 0.788
C7 0.055
O8 0.013
O9 -0.094
H10 -0.018
H11 -0.006
H12 -0.017
H13 0.608
H14 0.022
H15 0.049
H16 0.032
H17 0.057

Sum of the work: 2.579 eV. Energy above the relaxed shape: 2.609 eV